Reaction enthalpies from bond strengths, computed (gas phase, 298.15 K, bond dissociation enthalpies in kcal/mol, ±0.5 kcal/mol):

O=CCN=CCCl + N → NC(Cl)C=NCC=O + [H][H]; broken C-H in O=CCN=CCCl 86.7, N-H in N 107.2; formed C-N in NC(Cl)C=NCC=O 78.3, H-H in [H][H] 104.1; ΔH 193.9 - 182.4 = 11.5 kcal/mol

CCC(N)C(=O)OCC(=O)OC + ClCl → COC(=O)COC(=O)C(N)Cl + CCCl; broken C-C in CCC(N)C(=O)OCC(=O)OC 70.7, Cl-Cl in ClCl 57.8; formed C-Cl in COC(=O)COC(=O)C(N)Cl 66.1, C-Cl in CCCl 84.7; ΔH 128.5 - 150.8 = -22.3 kcal/mol

C=C=CCCCO + C → CCCCO + C=C=C; broken C-C in C=C=CCCCO 80.0, C-H in C 104.7; formed C-C in CCCCO 89.4, C-H in C=C=C 90.6; ΔH 184.7 - 180.0 = 4.7 kcal/mol